## Proton affinities, calculated (isolated molecules, 298.15 K, ±0.02 eV)

### COC1CCN(C)C1

ion formed,atom,proton affinity (eV)
COC1CC[NH+](C)C1,N,10.139

### COC1CCN(CO)C1

ion formed,atom,proton affinity (eV)
COC1CC[NH+](CO)C1,N,10.008
C[OH+]C1CCN(CO)C1,O,9.350